Calculated positions (Å), a relaxed molecule. Atoms in no particular order

atom  x (Å)  y (Å)  z (Å)
C1    -0.79  -1.83  -1.91
H2    0.09   -0.67  1.83
C3    1.58   0.42   -0.56
H4    1.98   -0.34  -2.52
H5    2.54   0.81   -0.25
C6    1.60   -0.71  -1.56
O7    -0.65  -0.33  2.33
H8    -2.54  0.89   3.14
C9    0.29   -1.33  -1.77
H10   2.31   -1.47  -1.23
B11   -1.18  0.79   1.77
H12   -1.75  -2.27  -2.04
O13   -2.26  1.37   2.35
H14   -1.10  2.28   0.01
C15   -0.60  1.44   0.48
C16   0.49   0.96   -0.07

Bonds of each atom but hydrogen, with their lengths:
C1: C9 1.20, H12 1.06
C3: H5 1.08, C6 1.51, C16 1.31
C6: C3 1.51, H4 1.10, C9 1.46, H10 1.09
O7: H2 0.96, B11 1.36
C9: C1 1.20, C6 1.46
B11: O7 1.36, O13 1.36, C15 1.56
O13: H8 0.97, B11 1.36
C15: B11 1.56, H14 1.08, C16 1.31
C16: C3 1.31, C15 1.31

Double bonds: C3=C16, C15=C16
Triple bond: C1#C9

SMILES: C#CCC=C=CB(O)O

Atoms in the order of the SMILES: C1, C9, C6, C3, C16, C15, B11, O13, O7